Proton affinities (computed, gas phase, 298.15 K, from a machine-learned potential, ±0.5 kcal/mol)

C=CCC=CC(=O)OC:

| ion formed | atom | proton affinity (kcal/mol) |
| --- | --- | --- |
| C=CCC=CC(=[OH+])OC | O | 204.8 |
| C=CCC=CC(=O)[OH+]C | O | 183.8 |

C=CCCOC(=O)C=C:

| ion formed | atom | proton affinity (kcal/mol) |
| --- | --- | --- |
| C=CCCOC(=[OH+])C=C | O | 202.5 |
| C=CCC[OH+]C(=O)C=C | O | 185.4 |